Bond strengths of CNC(=O)NCC1CC1, calculated (isolated molecules, 298.15 K, machine-learned potential, ±2 kJ/mol)

bond: radicals formed | bond dissociation enthalpy (kJ/mol)
- C-N: methyl radical ([CH3]) + [NH]C(=O)NCC1CC1 | 372
- C-N: C[NH] + O=[C]NCC1CC1 | 391
- C-N: CN[C]=O + [NH]CC1CC1 | 392
- C-N: CNC([NH])=O + [CH2]C1CC1 | 367
- C-C: [CH2]NC(=O)NC + [CH]1CC1 | 387
- C-H: [CH2]NC(=O)NCC1CC1 + hydrogen atom ([H]) | 392
- N-H: C[N]C(=O)NCC1CC1 + hydrogen atom ([H]) | 423
- N-H: CNC(=O)[N]CC1CC1 + hydrogen atom ([H]) | 425
- C-H: CNC(=O)N[CH]C1CC1 + hydrogen atom ([H]) | 385
- C-H: CNC(=O)NC[C]1CC1 + hydrogen atom ([H]) | 446
- C-H: CNC(=O)NCC1[CH]C1 + hydrogen atom ([H]) | 455